**Calculated bonds broken and formed (gas phase, 298.15 K, bond dissociation enthalpies in kJ/mol, ±2 kJ/mol)**

CC(=O)Oc1ccnc(S(C)(=O)=O)n1 + CCl -> COC(C)=O + CS(=O)(=O)c1nccc(Cl)n1; broken O-C in CC(=O)Oc1ccnc(S(C)(=O)=O)n1 415, C-Cl in CCl 350; formed O-C in COC(C)=O 365, C-Cl in CS(=O)(=O)c1nccc(Cl)n1 387; ΔH 765 - 752 = 13 kJ/mol

CC(=O)Oc1nccc(C(N)=O)n1 + OO -> NC(=O)O + CC(=O)Oc1nccc(O)n1; broken C-C in CC(=O)Oc1nccc(C(N)=O)n1 415, O-O in OO 210; formed C-O in NC(=O)O 457, C-O in CC(=O)Oc1nccc(O)n1 490; ΔH 625 - 947 = -322 kJ/mol

CC(=O)Oc1nccc(CN)n1 + S -> CC(=O)S + NCc1ccnc(O)n1; broken C-O in CC(=O)Oc1nccc(CN)n1 361, S-H in S 380; formed C-S in CC(=O)S 310, O-H in NCc1ccnc(O)n1 431; ΔH 741 - 741 = 0 kJ/mol

CC(=O)Oc1nccc(S)n1 + [H][H] -> CC=O + Oc1nccc(S)n1; broken C-O in CC(=O)Oc1nccc(S)n1 361, H-H in [H][H] 435; formed C-H in CC=O 373, O-H in Oc1nccc(S)n1 433; ΔH 796 - 806 = -10 kJ/mol

CC(=O)c1ccnc(C(C)(C)C)n1 + BrBr -> CC(C)(C)c1nccc(Br)n1 + CC(=O)Br; broken C-C in CC(=O)c1ccnc(C(C)(C)C)n1 385, Br-Br in BrBr 192; formed C-Br in CC(C)(C)c1nccc(Br)n1 320, C-Br in CC(=O)Br 290; ΔH 577 - 610 = -33 kJ/mol

CC(=O)c1ccnc(C=O)n1 + OO -> O=Cc1nccc(O)n1 + CC(=O)O; broken C-C in CC(=O)c1ccnc(C=O)n1 388, O-O in OO 210; formed C-O in O=Cc1nccc(O)n1 489, C-O in CC(=O)O 457; ΔH 598 - 946 = -348 kJ/mol

CC(=O)c1ccnc(CN)n1 + Br -> CC(=O)c1ccnc(Br)n1 + CN; broken C-C in CC(=O)c1ccnc(CN)n1 398, Br-H in Br 365; formed C-Br in CC(=O)c1ccnc(Br)n1 325, C-H in CN 388; ΔH 763 - 713 = 50 kJ/mol

CC(=O)c1ccnc(N)n1 + BrBr -> CC(=O)Br + Nc1nccc(Br)n1; broken C-C in CC(=O)c1ccnc(N)n1 385, Br-Br in BrBr 192; formed C-Br in CC(=O)Br 290, C-Br in Nc1nccc(Br)n1 322; ΔH 577 - 612 = -35 kJ/mol